**Reaction enthalpies from bond strengths, computed (isolated molecules, 298.15 K, bond dissociation enthalpies in kJ/mol, machine-learned potential, ±2 kJ/mol)**

C=CCCCCCOC + S (hydrogen sulfide) -> C=CCCCCCS + CO (methanol): ΔH -11 kJ/mol
  broken: C-O in C=CCCCCCOC 360, S-H in S (hydrogen sulfide) 380
  formed: C-S in C=CCCCCCS 313, O-H in CO (methanol) 438

CC(=O)CCCCCBr + N (ammonia) -> CC(N)=O (acetamide) + CCCCCBr: ΔH -34 kJ/mol
  broken: C-C in CC(=O)CCCCCBr 352, N-H in N (ammonia) 449
  formed: C-N in CC(N)=O (acetamide) 410, C-H in CCCCCBr 425

CC(=O)CCCCCC(N)=O + S (hydrogen sulfide) -> NC(=O)CCS + CCCC(C)=O: ΔH 23 kJ/mol
  broken: C-C in CC(=O)CCCCCC(N)=O 385, S-H in S (hydrogen sulfide) 380
  formed: C-S in NC(=O)CCS 318, C-H in CCCC(C)=O 424